Electron affinities of radicals (computed, gas phase, 298.15 K, ±0.02 eV)

| radical | anion | electron affinity (eV) |
| --- | --- | --- |
| [CH2]C(=O)NCC(O)(O)OC | [CH2-]C(=O)NCC(O)(O)OC | 2.189 |
| COCCC([O])O | COCCC([O-])O | 2.480 |
| [CH2]C(=O)CC(O)(O)OC | [CH2-]C(=O)CC(O)(O)OC | 2.585 |
| COC(O)(O)[CH]C(C)=O | COC(O)(O)[CH-]C(C)=O | 2.650 |
| COCC([O])(O)Cc1ccco1 | COCC([O-])(O)Cc1ccco1 | 2.666 |
| COc1ccc(C(C)([O])O)cc1 | COc1ccc(C(C)([O-])O)cc1 | 2.673 |
| COC(O)(O)[CH]C=O | COC(O)(O)[CH-]C=O | 2.724 |
| COc1ccc(C(O)(O)C[O])cc1 | COc1ccc(C(O)(O)C[O-])cc1 | 2.864 |
| COc1ccc(C([O])(O)CP(C)C)cc1 | COc1ccc(C([O-])(O)CP(C)C)cc1 | 2.899 |
| COCC([O])(O)CCO | COCC([O-])(O)CCO | 3.116 |
| COc1ccc(CC([O])(O)SC)cc1 | COc1ccc(CC([O-])(O)SC)cc1 | 3.117 |
| COc1ccc(C([O])(O)CO)cc1 | COc1ccc(C([O-])(O)CO)cc1 | 3.119 |
| COC([O])(O)CNC(C)=O | COC([O-])(O)CNC(C)=O | 3.273 |
| COC([O])(O)CC(C)=O | COC([O-])(O)CC(C)=O | 3.359 |
| COC([O])(O)CC=O | COC([O-])(O)CC=O | 3.402 |
| COC(O)(O)C[N]C(C)=O | COC(O)(O)C[N-]C(C)=O | 3.404 |